# Geometry, computed (gas phase, Å, at the energy minimum)

## COC/C=C/[C@H](C=O)S(C)(=O)=O, C7H12O4S

Rotational constants (GHz): 1.360, 0.443, 0.390

24
C7H12O4S
C 1.6179 -0.3508 -3.5327
O 1.1357 -0.0773 -2.2369
C -0.1115 0.5643 -2.2773
C -0.5824 0.8746 -0.8975
C 0.1171 0.6146 0.2051
C -0.4069 0.9121 1.5712
C 0.6735 1.1095 2.6217
O 1.7686 0.6144 2.5277
S -1.4903 -0.4028 2.1823
C -0.5295 -1.8652 1.9679
O -1.6653 -0.1665 3.5877
O -2.6310 -0.4712 1.3204
H 1.7314 0.5696 -4.1125
H 0.9443 -1.0243 -4.0705
H 2.5876 -0.8259 -3.4222
H -0.8539 -0.0706 -2.7801
H -0.0434 1.4936 -2.8598
H -1.5668 1.3241 -0.8262
H 1.0935 0.1551 0.1444
H -1.0897 1.7647 1.5835
H 0.3848 1.7079 3.4964
H -1.1201 -2.6649 2.4087
H -0.3789 -2.0340 0.9061
H 0.4153 -1.7508 2.4926

## COC/C=C\[C@H](C=O)S(C)(=O)=O, C7H12O4S

Rotational constants (GHz): 1.320, 0.475, 0.404

24
C7H12O4S
C 2.8642 -2.6812 -1.0446
O 1.8170 -2.5252 -0.1138
C 1.0142 -1.4096 -0.4330
C -0.1262 -1.3838 0.5269
C -0.6731 -0.3070 1.0953
C -0.2106 1.0988 0.8925
C -0.6351 2.0454 2.0056
O -1.6054 1.8452 2.6920
S -0.8198 1.8138 -0.6527
C -2.5606 1.5465 -0.5828
O -0.5673 3.2246 -0.5793
O -0.2818 1.0438 -1.7339
H 3.4448 -3.5452 -0.7367
H 3.5114 -1.7993 -1.0629
H 2.4724 -2.8472 -2.0524
H 0.6314 -1.4947 -1.4578
H 1.6048 -0.4873 -0.3990
H -0.5388 -2.3575 0.7612
H -1.5182 -0.4189 1.7613
H 0.8700 1.1741 0.7461
H -0.0196 2.9468 2.1253
H -2.9615 2.0390 -1.4657
H -2.7559 0.4792 -0.6138
H -2.9562 1.9996 0.3223